Computed reaction enthalpies from bond strengths (isolated molecules, 298.15 K, bond dissociation enthalpies in kJ/mol, machine-learned potential, ±2 kJ/mol)

C#CCC(Br)CC + ammonia (N) → ethylamine (CCN) + C#CCCBr; broken C-C in C#CCC(Br)CC 377.6, N-H in ammonia (N) 448.6; formed C-N in ethylamine (CCN) 356.1, C-H in C#CCCBr 417.5; ΔH 826.2 - 773.6 = 52.6 kJ/mol

CC(=O)OCN(C)N=O + chlorine (ClCl) → CC(=O)OCl + CN(CCl)N=O; broken O-C in CC(=O)OCN(C)N=O 333.4, Cl-Cl in chlorine (ClCl) 242.0; formed O-Cl in CC(=O)OCl 196.7, C-Cl in CN(CCl)N=O 306.5; ΔH 575.4 - 503.2 = 72.2 kJ/mol

CC(C)(C)CC(=O)NO + hydrogen chloride (Cl) → CC(C)(C)C(Cl)C(=O)NO + hydrogen ([H][H]); broken C-H in CC(C)(C)CC(=O)NO 396.3, Cl-H in hydrogen chloride (Cl) 431.1; formed C-Cl in CC(C)(C)C(Cl)C(=O)NO 323.9, H-H in hydrogen ([H][H]) 435.4; ΔH 827.4 - 759.3 = 68.1 kJ/mol

CCC(Br)C#N + chlorine (ClCl) → CCC(Cl)(Br)C#N + hydrogen chloride (Cl); broken C-H in CCC(Br)C#N 376.3, Cl-Cl in chlorine (ClCl) 242.0; formed C-Cl in CCC(Cl)(Br)C#N 282.0, H-Cl in hydrogen chloride (Cl) 431.1; ΔH 618.3 - 713.1 = -94.8 kJ/mol